Calculated positions (Å), relaxed molecules. Atoms in no particular order

8
C2H3ClO2
H -0.925 0.465 -1.458
O 0.663 -1.867 1.749
C -0.215 -0.320 0.386
C -0.069 0.551 -0.796
H -1.069 -0.331 1.052
H 0.848 0.319 -1.328
Cl 0.002 2.260 -0.270
O 0.764 -1.080 0.665

Bonds of each atom but hydrogen, with their lengths:
O2: O8 1.343
C3: C4 1.475, H5 1.083, O8 1.270
C4: H1 1.086, C3 1.475, H6 1.085, Cl7 1.790
Cl7: C4 1.790
O8: O2 1.343, C3 1.270

Double bond: C3=O8

SMILES: [O-]/[O+]=C/CCl

Atoms in the order of the SMILES: O2, O8, C3, C4, Cl7


23
C9H12O2
H 2.476 -2.433 0.241
H -0.250 0.203 -1.930
C -2.522 0.022 0.309
H -3.276 -0.369 0.947
H -3.118 2.130 -1.652
O 0.492 1.495 -0.519
C -1.070 2.153 -2.133
C 1.266 0.566 0.105
C 1.318 -2.299 2.038
H 2.060 1.055 0.654
H 0.328 -0.687 2.426
H 0.512 -2.931 1.650
C 2.060 -1.647 0.877
H 2.894 -1.065 1.273
C 1.143 -0.763 0.087
H 1.993 -2.930 2.612
C -1.661 0.465 -0.408
C -0.611 1.006 -1.278
H 0.330 -1.242 -0.440
O 0.807 -1.340 2.945
H -0.275 2.617 -2.703
C -2.323 2.586 -2.224
H -2.574 3.408 -2.878

Bonds of each atom but hydrogen, with their lengths:
C3: H4 1.062, C17 1.205
O6: C8 1.361, C18 1.425
C7: C18 1.502, H21 1.083, C22 1.329
C8: O6 1.361, H10 1.082, C15 1.335
C9: H12 1.095, C13 1.524, H16 1.088, O20 1.415
C13: H1 1.093, C9 1.524, H14 1.091, C15 1.499
C15: C8 1.335, C13 1.499, H19 1.081
C17: C3 1.205, C18 1.467
C18: H2 1.096, O6 1.425, C7 1.502, C17 1.467
O20: C9 1.415, H11 0.962
C22: H5 1.080, C7 1.329, H23 1.080

Double bonds: C7=C22, C8=C15
Triple bond: C3#C17

SMILES: C#C[C@@H](C=C)O/C=C/CCO

Atoms in the order of the SMILES: C3, C17, C18, C7, C22, O6, C8, C15, C13, C9, O20